# Enthalpies of homolysis, computed (isolated molecules, 298.15 K, ±2 kJ/mol)

## CS(=O)(=O)C1CC(CN)CCC1=O

bond: radicals formed | enthalpy of homolysis (kJ/mol)
C-H: [CH2]S(=O)(=O)C1CC(CN)CCC1=O + hydrogen atom, [H] | 438
N-H: CS(=O)(=O)C1CC(C[NH])CCC1=O + hydrogen atom, [H] | 417
C-H: CS(=O)(=O)C1CC(CN)[CH]CC1=O + hydrogen atom, [H] | 415
C-H: CS(=O)(=O)C1[CH]C(CN)CCC1=O + hydrogen atom, [H] | 408
C-H: CS(=O)(=O)C1C[C](CN)CCC1=O + hydrogen atom, [H] | 404
C-H: CS(=O)(=O)[C]1CC(CN)CCC1=O + hydrogen atom, [H] | 394
C-H: CS(=O)(=O)C1CC([CH]N)CCC1=O + hydrogen atom, [H] | 385
C-H: CS(=O)(=O)C1CC(CN)C[CH]C1=O + hydrogen atom, [H] | 378
C-N: [CH2]C1CCC(=O)C(S(C)(=O)=O)C1 + amino radical, [NH2] | 361
C-C: CS(=O)(=O)C1C[CH]CCC1=O + [CH2]N | 346
C-S: methyl radical, [CH3] + NCC1CCC(=O)C([S](=O)=O)C1 | 307
C-S: C[S](=O)=O + NCC1C[CH]C(=O)CC1 | 265

## CS(=O)(=O)C1CC(Cl)CCC1=O

C-H: [CH2]S(=O)(=O)C1CC(Cl)CCC1=O + hydrogen atom, [H] | 438
C-H: CS(=O)(=O)C1CC(Cl)[CH]CC1=O + hydrogen atom, [H] | 410
C-H: CS(=O)(=O)C1C[C](Cl)CCC1=O + hydrogen atom, [H] | 410
C-H: CS(=O)(=O)C1[CH]C(Cl)CCC1=O + hydrogen atom, [H] | 408
C-H: CS(=O)(=O)[C]1CC(Cl)CCC1=O + hydrogen atom, [H] | 394
C-H: CS(=O)(=O)C1CC(Cl)C[CH]C1=O + hydrogen atom, [H] | 381
C-Cl: CS(=O)(=O)C1C[CH]CCC1=O + chlorine atom, [Cl] | 356
C-S: methyl radical, [CH3] + O=C1CCC(Cl)CC1[S](=O)=O | 309
C-S: C[S](=O)=O + O=C1[CH]CC(Cl)CC1 | 262

## CS(=O)(=O)C1CC(N)CCC1=O

C-H: [CH2]S(=O)(=O)C1CC(N)CCC1=O + hydrogen atom, [H] | 438
N-H: CS(=O)(=O)C1CC([NH])CCC1=O + hydrogen atom, [H] | 424
C-H: CS(=O)(=O)C1CC(N)[CH]CC1=O + hydrogen atom, [H] | 418
C-H: CS(=O)(=O)C1[CH]C(N)CCC1=O + hydrogen atom, [H] | 407
C-H: CS(=O)(=O)[C]1CC(N)CCC1=O + hydrogen atom, [H] | 396
C-H: CS(=O)(=O)C1C[C](N)CCC1=O + hydrogen atom, [H] | 385
C-H: CS(=O)(=O)C1CC(N)C[CH]C1=O + hydrogen atom, [H] | 380
C-N: CS(=O)(=O)C1C[CH]CCC1=O + amino radical, [NH2] | 365
C-S: methyl radical, [CH3] + NC1CCC(=O)C([S](=O)=O)C1 | 308
C-S: C[S](=O)=O + NC1C[CH]C(=O)CC1 | 264

## CS(=O)(=O)C1CC(S)CCC1=O

C-H: [CH2]S(=O)(=O)C1CC(S)CCC1=O + hydrogen atom, [H] | 438
C-H: CS(=O)(=O)C1CC(S)[CH]CC1=O + hydrogen atom, [H] | 412
C-H: CS(=O)(=O)C1[CH]C(S)CCC1=O + hydrogen atom, [H] | 402
C-H: CS(=O)(=O)[C]1CC(S)CCC1=O + hydrogen atom, [H] | 397
C-H: CS(=O)(=O)C1C[C](S)CCC1=O + hydrogen atom, [H] | 393
C-H: CS(=O)(=O)C1CC(S)C[CH]C1=O + hydrogen atom, [H] | 380
S-H: CS(=O)(=O)C1CC([S])CCC1=O + hydrogen atom, [H] | 368
C-S: CS(=O)(=O)C1C[CH]CCC1=O + sulfanyl radical, [SH] | 312
C-S: methyl radical, [CH3] + O=C1CCC(S)CC1[S](=O)=O | 309
C-S: C[S](=O)=O + O=C1[CH]CC(S)CC1 | 263

## CS(=O)(=O)C1CC(c2ccccc2)CCC1=O

C-H: CS(=O)(=O)C1CC(c2cc[c]cc2)CCC1=O + hydrogen atom, [H] | 473
C-H: CS(=O)(=O)C1CC(c2c[c]ccc2)CCC1=O + hydrogen atom, [H] | 471
C-H: CS(=O)(=O)C1CC(c2[c]cccc2)CCC1=O + hydrogen atom, [H] | 467
C-H: [CH2]S(=O)(=O)C1CC(c2ccccc2)CCC1=O + hydrogen atom, [H] | 438
C-C: CS(=O)(=O)C1C[CH]CCC1=O + phenyl radical, [c]1ccccc1 | 428
C-H: CS(=O)(=O)C1CC(c2ccccc2)[CH]CC1=O + hydrogen atom, [H] | 413
C-H: CS(=O)(=O)C1[CH]C(c2ccccc2)CCC1=O + hydrogen atom, [H] | 407
C-H: CS(=O)(=O)[C]1CC(c2ccccc2)CCC1=O + hydrogen atom, [H] | 395
C-H: CS(=O)(=O)C1CC(c2ccccc2)C[CH]C1=O + hydrogen atom, [H] | 379
C-H: CS(=O)(=O)C1C[C](c2ccccc2)CCC1=O + hydrogen atom, [H] | 369
C-S: methyl radical, [CH3] + O=C1CCC(c2ccccc2)CC1[S](=O)=O | 307
C-S: C[S](=O)=O + O=C1[CH]CC(c2ccccc2)CC1 | 264

## CS(=O)(=O)C1CCC(=O)C(C(=O)O)C1

O-H: CS(=O)(=O)C1CCC(=O)C(C([O])=O)C1 + hydrogen atom, [H] | 465
C-O: CS(=O)(=O)C1CCC(=O)C([C]=O)C1 + hydroxyl radical, [OH] | 461
C-H: [CH2]S(=O)(=O)C1CCC(=O)C(C(=O)O)C1 + hydrogen atom, [H] | 436
C-H: CS(=O)(=O)[C]1CCC(=O)C(C(=O)O)C1 + hydrogen atom, [H] | 409
C-H: CS(=O)(=O)C1[CH]CC(=O)C(C(=O)O)C1 + hydrogen atom, [H] | 408
C-H: CS(=O)(=O)C1[CH]C(C(=O)O)C(=O)CC1 + hydrogen atom, [H] | 408
C-H: CS(=O)(=O)C1C[CH]C(=O)C(C(=O)O)C1 + hydrogen atom, [H] | 380
C-H: CS(=O)(=O)C1CCC(=O)[C](C(=O)O)C1 + hydrogen atom, [H] | 361
C-C: CS(=O)(=O)C1C[CH]C(=O)CC1 + O=[C]O | 345
C-S: methyl radical, [CH3] + O=C(O)C1CC([S](=O)=O)CCC1=O | 302
C-S: C[S](=O)=O + O=C(O)C1C[CH]CCC1=O | 297

## CS(=O)(=O)C1CCC(=O)C(C(N)=O)C1

N-H: CS(=O)(=O)C1CCC(=O)C(C([NH])=O)C1 + hydrogen atom, [H] | 481
C-H: [CH2]S(=O)(=O)C1CCC(=O)C(C(N)=O)C1 + hydrogen atom, [H] | 436
C-N: CS(=O)(=O)C1CCC(=O)C([C]=O)C1 + amino radical, [NH2] | 433
C-H: CS(=O)(=O)[C]1CCC(=O)C(C(N)=O)C1 + hydrogen atom, [H] | 415
C-H: CS(=O)(=O)C1[CH]C(C(N)=O)C(=O)CC1 + hydrogen atom, [H] | 412
C-H: CS(=O)(=O)C1[CH]CC(=O)C(C(N)=O)C1 + hydrogen atom, [H] | 408
C-H: CS(=O)(=O)C1C[CH]C(=O)C(C(N)=O)C1 + hydrogen atom, [H] | 377
C-H: CS(=O)(=O)C1CCC(=O)[C](C(N)=O)C1 + hydrogen atom, [H] | 367
C-C: CS(=O)(=O)C1C[CH]C(=O)CC1 + N[C]=O | 339
C-S: C[S](=O)=O + NC(=O)C1C[CH]CCC1=O | 304
C-S: methyl radical, [CH3] + NC(=O)C1CC([S](=O)=O)CCC1=O | 303

## CS(=O)(=O)C1CCC(=O)C(C=O)C1

C-H: [CH2]S(=O)(=O)C1CCC(=O)C(C=O)C1 + hydrogen atom, [H] | 438
C-H: CS(=O)(=O)[C]1CCC(=O)C(C=O)C1 + hydrogen atom, [H] | 412
C-H: CS(=O)(=O)C1[CH]CC(=O)C(C=O)C1 + hydrogen atom, [H] | 408
C-H: CS(=O)(=O)C1[CH]C(C=O)C(=O)CC1 + hydrogen atom, [H] | 408
C-H: CS(=O)(=O)C1CCC(=O)C([C]=O)C1 + hydrogen atom, [H] | 382
C-H: CS(=O)(=O)C1C[CH]C(=O)C(C=O)C1 + hydrogen atom, [H] | 376
C-H: CS(=O)(=O)C1CCC(=O)[C](C=O)C1 + hydrogen atom, [H] | 359
C-C: CS(=O)(=O)C1C[CH]C(=O)CC1 + formyl radical, [CH]=O | 311
C-S: methyl radical, [CH3] + O=CC1CC([S](=O)=O)CCC1=O | 302
C-S: C[S](=O)=O + O=CC1C[CH]CCC1=O | 300